## Electron affinities of radicals, calculated (gas phase, 298.15 K, ±2 kJ/mol)

radical: anion; electron affinity (kJ/mol)
O=C([CH]S)c1cccc(C2CC2)c1: O=C([CH-]S)c1cccc(C2CC2)c1; 189
O=C([CH]S)c1cccc(Cc2ccccc2)c1: O=C([CH-]S)c1cccc(Cc2ccccc2)c1; 196
O=C([CH]S)c1cccc(F)c1: O=C([CH-]S)c1cccc(F)c1; 207
O=C([CH]S)c1cccc(Cl)c1: O=C([CH-]S)c1cccc(Cl)c1; 211
O=C(C[S])c1cccc(C2CC2)c1: O=C(C[S-])c1cccc(C2CC2)c1; 253
O=C(C[S])c1cccc(Cc2ccccc2)c1: O=C(C[S-])c1cccc(Cc2ccccc2)c1; 260
O=C(C[S])c1cccc(F)c1: O=C(C[S-])c1cccc(F)c1; 263
O=C(C[S])c1cccc(Cl)c1: O=C(C[S-])c1cccc(Cl)c1; 266